Calculated positions (Å), a relaxed molecule. Atoms in no particular order

| atom | x (Å) | y (Å) | z (Å) |
| --- | --- | --- | --- |
| H1 | 1.166 | -1.559 | -0.464 |
| H2 | 2.721 | -0.034 | -1.778 |
| H3 | 0.559 | -0.843 | -2.776 |
| H4 | -2.091 | 1.556 | -0.033 |
| H5 | -0.911 | 2.362 | 3.224 |
| O6 | 0.224 | 0.071 | 0.378 |
| H7 | -1.905 | -3.584 | -0.725 |
| H8 | 0.093 | 0.287 | 3.702 |
| C9 | 0.316 | -0.474 | 1.673 |
| H10 | 0.003 | 2.754 | -0.162 |
| C11 | 1.878 | 0.643 | -1.928 |
| Si12 | -1.141 | 2.413 | 0.702 |
| H13 | -0.072 | -3.608 | -0.495 |
| H14 | -1.851 | 3.683 | 0.987 |
| C15 | -0.666 | 1.732 | 2.374 |
| H16 | 1.346 | -0.801 | 1.869 |
| C17 | -0.943 | -1.706 | -0.738 |
| C18 | -0.095 | 0.558 | 2.668 |
| H19 | -0.273 | 0.554 | -2.111 |
| H20 | 2.038 | 1.169 | -2.868 |
| H21 | -1.856 | -1.138 | -0.881 |
| C22 | 0.567 | -0.126 | -1.953 |
| H23 | 1.883 | 1.373 | -1.122 |
| H24 | -0.327 | -1.356 | 1.771 |
| C25 | 0.315 | -0.896 | -0.667 |
| C26 | -0.978 | -3.034 | -0.645 |

Bonds of each atom but hydrogen, with their lengths:
O6: C9 1.408, C25 1.427
C9: O6 1.408, H16 1.098, C18 1.491, H24 1.096
C11: H2 1.092, H20 1.089, C22 1.520, H23 1.087
Si12: H4 1.476, H10 1.474, H14 1.483, C15 1.867
C15: H5 1.086, Si12 1.867, C18 1.338
C17: H21 1.085, C25 1.498, C26 1.332
C18: H8 1.085, C9 1.491, C15 1.338
C22: H3 1.092, C11 1.520, H19 1.092, C25 1.520
C25: H1 1.098, O6 1.427, C17 1.498, C22 1.520
C26: H7 1.081, H13 1.083, C17 1.332

Double bonds: C15=C18, C17=C26

SMILES: C=C[C@@H](CC)OC/C=C\[SiH3]

Atoms in the order of the SMILES: C26, C17, C25, C22, C11, O6, C9, C18, C15, Si12